Conformers (computed, isolated molecules, atoms numbered as in the SMILES, hydrogens last, ±0.4 kJ/mol)

CC(C)C[C@H](C)N

| conformer | shape | relative energy (kJ/mol) |
| --- | --- | --- |
| 1 | C1-C2-C4-C5 58°; C2-C4-C5-C6 178°; C4-C5-N7-H21 177° | 0.0 |
| 2 | C1-C2-C4-C5 -177°; C2-C4-C5-C6 -180°; C4-C5-N7-H21 60° | 2.1 |
| 3 | C1-C2-C4-C5 -58°; C2-C4-C5-C6 -59°; C4-C5-N7-H21 -55° | 3.0 |
| 4 | C1-C2-C4-C5 -57°; C2-C4-C5-C6 -151°; C4-C5-N7-H21 -179° | 7.9 |
| 5 | C1-C2-C4-C5 -172°; C2-C4-C5-C6 47°; C4-C5-N7-H21 -174° | 9.6 |

CC(C)C[C@H](N)C(C)(C)C

| conformer | shape | relative energy (kJ/mol) |
| --- | --- | --- |
| 1 | C1-C2-C4-C5 -59°; C2-C4-C5-N6 -56°; C4-C5-N6-H21 -63°; C4-C5-C7-C8 61° | 0.0 |
| 2 | C1-C2-C4-C5 59°; C2-C4-C5-N6 -97°; C4-C5-N6-H21 162°; C4-C5-C7-C8 175° | 2.9 |
| 3 | C1-C2-C4-C5 61°; C2-C4-C5-N6 -92°; C4-C5-N6-H21 -65°; C4-C5-C7-C8 177° | 5.5 |
| 4 | C1-C2-C4-C5 79°; C2-C4-C5-N6 -65°; C4-C5-N6-H21 -178°; C4-C5-C7-C8 57° | 9.8 |

CC(C)CC(N)N

| conformer | shape | relative energy (kJ/mol) |
| --- | --- | --- |
| 1 | C1-C2-C4-C5 61°; C2-C4-C5-N6 58°; C4-C5-N6-H18 69°; C4-C5-N7-H20 172° | 0.0 |
| 2 | C1-C2-C4-C5 -58°; C2-C4-C5-N6 -57°; C4-C5-N6-H18 -171°; C4-C5-N7-H20 -66° | 0.7 |
| 3 | C1-C2-C4-C5 60°; C2-C4-C5-N6 57°; C4-C5-N6-H18 -68°; C4-C5-N7-H20 -57° | 1.7 |
| 4 | C1-C2-C4-C5 -165°; C2-C4-C5-N6 -76°; C4-C5-N6-H18 175°; C4-C5-N7-H20 -177° | 6.2 |
| 5 | C1-C2-C4-C5 -80°; C2-C4-C5-N6 -174°; C4-C5-N6-H18 65°; C4-C5-N7-H20 170° | 8.6 |

CC(C)C[C@H](N)[SiH3]

| conformer | shape | relative energy (kJ/mol) |
| --- | --- | --- |
| 1 | C1-C2-C4-C5 180°; C2-C4-C5-N6 -60°; C4-C5-N6-H18 63° | 0.0 |
| 2 | C1-C2-C4-C5 -177°; C2-C4-C5-N6 177°; C4-C5-N6-H18 172° | 1.1 |
| 3 | C1-C2-C4-C5 59°; C2-C4-C5-N6 -178°; C4-C5-N6-H18 -57° | 2.3 |
| 4 | C1-C2-C4-C5 173°; C2-C4-C5-N6 76°; C4-C5-N6-H18 55° | 8.8 |
| 5 | C1-C2-C4-C5 95°; C2-C4-C5-N6 -60°; C4-C5-N6-H18 64° | 9.4 |

CC(C)C[C@H](N)c1ccc(F)cc1

| conformer | shape | relative energy (kJ/mol) |
| --- | --- | --- |
| 1 | C1-C2-C4-C5 -174°; C2-C4-C5-N6 178°; C4-C5-N6-H24 59°; C4-C5-C7-C8 -108° | 0.0 |
| 2 | C1-C2-C4-C5 179°; C2-C4-C5-N6 -59°; C4-C5-N6-H24 64°; C4-C5-C7-C8 79° | 0.7 |
| 3 | C1-C2-C4-C5 -176°; C2-C4-C5-N6 -179°; C4-C5-N6-H24 -60°; C4-C5-C7-C8 60° | 3.0 |
| 4 | C1-C2-C4-C5 177°; C2-C4-C5-N6 -56°; C4-C5-N6-H24 -173°; C4-C5-C7-C8 -105° | 4.4 |
| 5 | C1-C2-C4-C5 -90°; C2-C4-C5-N6 -178°; C4-C5-N6-H24 177°; C4-C5-C7-C8 -105° | 5.4 |

C[C@H](N)B(O)O

| conformer | shape | relative energy (kJ/mol) |
| --- | --- | --- |
| 1 | C1-C2-N3-H11 -47°; C1-C2-B4-O5 -37°; C2-B4-O5-H13 -177°; C2-B4-O6-H14 0°; hydrogen bond O6-H···N3 2.16 Å | 0.0 |
| 2 | C1-C2-N3-H11 44°; C1-C2-B4-O5 -76°; C2-B4-O5-H13 177°; C2-B4-O6-H14 1°; hydrogen bond O6-H···N3 2.16 Å | 0.7 |
| 3 | C1-C2-N3-H11 66°; C1-C2-B4-O5 -35°; C2-B4-O5-H13 3°; C2-B4-O6-H14 -1°; hydrogen bond O6-H···N3 2.16 Å | 11.2 |
| 4 | C1-C2-N3-H11 -73°; C1-C2-B4-O5 -81°; C2-B4-O5-H13 -2°; C2-B4-O6-H14 -177° | 20.7 |
| 5 | C1-C2-N3-H11 -178°; C1-C2-B4-O5 174°; C2-B4-O5-H13 -180°; C2-B4-O6-H14 0° | 21.1 |